Conformers (calculated, isolated molecules, atoms numbered as in the SMILES, hydrogens last, ±0.1 kcal/mol):

**C=C(C)C/C(=N\C)C1CC1**

{"conformer": "1", "shape": "C1-C2-C4-C5 5°; C2-C4-C5-N6 -95°; C4-C5-C8-C9 142°", "energy_above_the_lowest_kcal_per_mol": 0.00}
{"conformer": "2", "shape": "C1-C2-C4-C5 -6°; C2-C4-C5-N6 94°; C4-C5-C8-C9 156°", "energy_above_the_lowest_kcal_per_mol": 0.03}
{"conformer": "3", "shape": "C1-C2-C4-C5 -118°; C2-C4-C5-N6 -114°; C4-C5-C8-C9 -143°", "energy_above_the_lowest_kcal_per_mol": 0.08}
{"conformer": "4", "shape": "C1-C2-C4-C5 -118°; C2-C4-C5-N6 81°; C4-C5-C8-C9 -151°", "energy_above_the_lowest_kcal_per_mol": 0.64}

**CS(=O)(=O)C/C=C/Cl**

{"conformer": "1", "shape": "C1-S2-C5-C6 63°; S2-C5-C6-C7 -119°", "energy_above_the_lowest_kcal_per_mol": 0.00}
{"conformer": "2", "shape": "C1-S2-C5-C6 -57°; S2-C5-C6-C7 -82°", "energy_above_the_lowest_kcal_per_mol": 1.01}
{"conformer": "3", "shape": "C1-S2-C5-C6 175°; S2-C5-C6-C7 107°", "energy_above_the_lowest_kcal_per_mol": 1.33}
{"conformer": "4", "shape": "C1-S2-C5-C6 -180°; S2-C5-C6-C7 -1°", "energy_above_the_lowest_kcal_per_mol": 3.47}

**CS(=O)(=O)C/C=C\Cl**

{"conformer": "1", "shape": "C1-S2-C5-C6 -66°; S2-C5-C6-C7 109°", "energy_above_the_lowest_kcal_per_mol": 0.00}
{"conformer": "2", "shape": "C1-S2-C5-C6 -177°; S2-C5-C6-C7 -116°", "energy_above_the_lowest_kcal_per_mol": 2.06}
{"conformer": "3", "shape": "C1-S2-C5-C6 62°; S2-C5-C6-C7 96°", "energy_above_the_lowest_kcal_per_mol": 2.59}

**CC[C@H]1CCN(B(O)O)[C@]2(O)CCCC[C@]12NO**

{"conformer": "1", "shape": "C1-C2-C3-C4 140°; C5-N6-B7-O8 -12°; N6-B7-O8-H29 177°; N6-B7-O9-H30 -14°; N6-C10-O11-H31 82°; hydrogen bond O9-H···O11 1.89 Å; hydrogen bond O11-H···O18 1.81 Å", "energy_above_the_lowest_kcal_per_mol": 0.00}
{"conformer": "2", "shape": "C1-C2-C3-C4 59°; C5-N6-B7-O8 -19°; N6-B7-O8-H29 174°; N6-B7-O9-H30 172°; N6-C10-O11-H31 -73°; C2 on C3 axial; B7 on N6 equatorial; O11 on C10 axial; C12 on C10 equatorial; C15 on C16 axial; N17 on C16 equatorial; N6 on C10 axial; O11 on C10 equatorial; N17 on C16 axial; C3 on C16 equatorial; hydrogen bond N17-H···O11 2.16 Å", "energy_above_the_lowest_kcal_per_mol": 5.65}
{"conformer": "3", "shape": "C1-C2-C3-C4 54°; C5-N6-B7-O8 -27°; N6-B7-O8-H29 173°; N6-B7-O9-H30 173°; N6-C10-O11-H31 -64°; hydrogen bond O11-H···O9 2.26 Å", "energy_above_the_lowest_kcal_per_mol": 8.07}
{"conformer": "4", "shape": "C1-C2-C3-C4 74°; C5-N6-B7-O8 -149°; N6-B7-O8-H29 -175°; N6-B7-O9-H30 -174°; N6-C10-O11-H31 96°; hydrogen bond O11-H···O18 1.80 Å", "energy_above_the_lowest_kcal_per_mol": 9.26}
{"conformer": "5", "shape": "C1-C2-C3-C4 78°; C5-N6-B7-O8 16°; N6-B7-O8-H29 -171°; N6-B7-O9-H30 -164°; N6-C10-O11-H31 -45°; hydrogen bond O11-H···O9 1.79 Å", "energy_above_the_lowest_kcal_per_mol": 14.73}

**CC[C@H]1CCN(B(O)O)[C@]2(O)CCCC[C@@]12NO**

{"conformer": "1", "shape": "C1-C2-C3-C4 75°; C5-N6-B7-O8 170°; N6-B7-O8-H29 177°; N6-B7-O9-H30 -6°; N6-C10-O11-H31 -71°; C2 on C3 axial; B7 on N6 equatorial; O11 on C10 axial; C12 on C10 equatorial; C15 on C16 equatorial; N17 on C16 axial; N6 on C10 equatorial; O11 on C10 axial; N17 on C16 axial; C3 on C16 equatorial", "energy_above_the_lowest_kcal_per_mol": 0.00}
{"conformer": "2", "shape": "C1-C2-C3-C4 70°; C5-N6-B7-O8 180°; N6-B7-O8-H29 2°; N6-B7-O9-H30 -179°; N6-C10-O11-H31 -58°; C2 on C3 axial; B7 on N6 equatorial; O11 on C10 axial; C12 on C10 equatorial; C15 on C16 equatorial; N17 on C16 axial; N6 on C10 equatorial; O11 on C10 axial; N17 on C16 axial; C3 on C16 equatorial", "energy_above_the_lowest_kcal_per_mol": 1.72}

**CC[C@H]1CCN(B(O)O)[C@@]2(O)CCCC[C@]12NO**

{"conformer": "1", "shape": "C1-C2-C3-C4 67°; C5-N6-B7-O8 -178°; N6-B7-O8-H29 -178°; N6-B7-O9-H30 180°; N6-C10-O11-H31 159°; C2 on C3 equatorial; B7 on N6 equatorial; O11 on C10 axial; C12 on C10 equatorial; C15 on C16 equatorial; N17 on C16 axial; N6 on C10 equatorial; O11 on C10 axial; N17 on C16 axial; C3 on C16 equatorial", "energy_above_the_lowest_kcal_per_mol": 0.00}
{"conformer": "2", "shape": "C1-C2-C3-C4 71°; C5-N6-B7-O8 76°; N6-B7-O8-H29 10°; N6-B7-O9-H30 7°; N6-C10-O11-H31 176°; C2 on C3 equatorial; B7 on N6 equatorial; O11 on C10 axial; C12 on C10 equatorial; C15 on C16 equatorial; N17 on C16 axial; N6 on C10 equatorial; O11 on C10 axial; N17 on C16 axial; C3 on C16 equatorial; hydrogen bond O9-H···O11 2.06 Å", "energy_above_the_lowest_kcal_per_mol": 4.40}